Torsional energies, computed (isolated molecules, the rest relaxed at each angle, atoms numbered as in the SMILES, hydrogens last, machine-learned potential, ±0.4 kJ/mol)

C/N=C/CF

N2-C3-C4-F5 angle (degrees),relative energy (kJ/mol)
-150,0.4
-120,1.0
-90,7.2
-60,14.2
-30,12.4
0,9.0
30,12.4
60,14.2
90,7.2
120,1.0
150,0.4
180,2.1

CC(=O)c1cc(=O)c2ccccc2o1

C1-C2-C4-C5 angle (degrees),relative energy (kJ/mol)
-150,3.7
-120,14.4
-90,24.1
-60,18.1
-30,8.5
0,4.3
30,8.5
60,18.1
90,24.1
120,14.4
150,3.7
180,0.0